# Computed weakest bonds of unstable molecules (isolated molecules, 298.15 K, ±2 kJ/mol)

molecule	weakest bond	bond dissociation enthalpy (kJ/mol)
O=C(CC1CCC1)OO[N+](=O)[O-]	N-O	119
CCCC(C)C(=O)OO	O-O	195
N#CCCCCOO	O-O	193